# Electron affinities of radicals (calculated, gas phase, 298.15 K, from a machine-learned potential, ±0.02 eV)

radical: anion | electron affinity (eV)
C=C[C](C=O)C=CC(=O)OC: C=C[C-](C=O)C=CC(=O)OC | 2.535